Computed positions (Å), a molecule relaxed and distorted. Atoms in the order of the SMILES, hydrogens last

# C=CC(C=C)OC/C=C/C(=O)OC

Relaxed:
atom  x (Å)   y (Å)   z (Å)
C1    -1.375  1.236   -3.821
C2    -1.607  0.903   -2.554
C3    -1.084  1.674   -1.373
C4    -2.219  2.287   -0.608
C5    -2.492  2.041   0.671
O6    -0.350  0.831   -0.504
C7    0.894   0.452   -1.039
C8    1.579   -0.504  -0.129
C9    1.069   -0.968  1.011
C10   1.849   -1.917  1.830
O11   2.947   -2.343  1.568
O12   1.169   -2.259  2.939
C13   1.860   -3.175  3.793
H14   -1.789  0.667   -4.641
H15   -0.768  2.098   -4.071
H16   -2.215  0.040   -2.306
H17   -0.431  2.477   -1.742
H18   -2.843  2.958   -1.185
H19   -3.337  2.511   1.153
H20   -1.878  1.372   1.254
H21   1.530   1.336   -1.184
H22   0.771   -0.014  -2.024
H23   2.565   -0.839  -0.431
H24   0.093   -0.672  1.365
H25   1.193   -3.352  4.629
H26   2.796   -2.741  4.135
H27   2.071   -4.100  3.264

8.344 eV higher:
atom  x (Å)   y (Å)   z (Å)
C1    -1.350  1.311   -3.699
C2    -1.627  0.853   -2.579
C3    -1.101  1.702   -1.348
C4    -2.209  2.368   -0.578
C5    -2.510  2.177   0.873
O6    -0.245  0.901   -0.329
C7    0.991   0.456   -1.083
C8    1.594   -0.474  -0.226
C9    0.948   -0.894  1.082
C10   1.848   -1.799  1.889
O11   2.969   -2.268  1.586
O12   1.111   -2.290  2.998
C13   1.831   -3.271  3.805
H14   -1.753  0.747   -4.719
H15   -0.806  1.950   -3.971
H16   -2.178  0.042   -2.390
H17   -0.172  2.328   -1.741
H18   -2.726  2.956   -1.143
H19   -3.263  2.479   1.148
H20   -1.879  1.312   1.295
H21   1.584   1.390   -1.224
H22   0.859   -0.018  -1.934
H23   2.543   -0.854  -0.201
H24   0.160   -0.694  1.473
H25   1.213   -3.344  4.633
H26   2.704   -2.885  4.154
H27   2.006   -4.027  3.251